# Bond strengths (calculated, gas phase, 298.15 K, machine-learned potential, ±2 kJ/mol)

## ClPCc1cccs1

{"bond": "C-P", "radicals_formed": "[PH]Cl + [CH2]c1cccs1", "bond_dissociation_enthalpy_kj_per_mol": 235.4}
{"bond": "P-H", "radicals_formed": "Cl[P]Cc1cccs1 + hydrogen atom, [H]", "bond_dissociation_enthalpy_kj_per_mol": 321.6}
{"bond": "Cl-P", "radicals_formed": "chlorine atom, [Cl] + [PH]Cc1cccs1", "bond_dissociation_enthalpy_kj_per_mol": 346.3}
{"bond": "C-H", "radicals_formed": "ClP[CH]c1cccs1 + hydrogen atom, [H]", "bond_dissociation_enthalpy_kj_per_mol": 353.3}
{"bond": "C-C", "radicals_formed": "[CH2]PCl + [c]1cccs1", "bond_dissociation_enthalpy_kj_per_mol": 439.3}
{"bond": "C-H", "radicals_formed": "ClPCc1c[c]cs1 + hydrogen atom, [H]", "bond_dissociation_enthalpy_kj_per_mol": 483.6}
{"bond": "C-H", "radicals_formed": "ClPCc1[c]ccs1 + hydrogen atom, [H]", "bond_dissociation_enthalpy_kj_per_mol": 483.9}
{"bond": "C-H", "radicals_formed": "ClPCc1cc[c]s1 + hydrogen atom, [H]", "bond_dissociation_enthalpy_kj_per_mol": 493.2}

## C#CCN(C)C(=O)CF

{"bond": "C-N", "radicals_formed": "C#C[CH2] + C[N]C(=O)CF", "bond_dissociation_enthalpy_kj_per_mol": 321.9}
{"bond": "C-H", "radicals_formed": "C#C[CH]N(C)C(=O)CF + hydrogen atom, [H]", "bond_dissociation_enthalpy_kj_per_mol": 344.0}
{"bond": "C-C", "radicals_formed": "C#CCN(C)[C]=O + [CH2]F", "bond_dissociation_enthalpy_kj_per_mol": 350.6}
{"bond": "C-N", "radicals_formed": "C#CC[N]C(=O)CF + methyl radical, [CH3]", "bond_dissociation_enthalpy_kj_per_mol": 380.7}
{"bond": "C-N", "radicals_formed": "C#CC[N]C + O=[C]CF", "bond_dissociation_enthalpy_kj_per_mol": 382.8}
{"bond": "C-H", "radicals_formed": "C#CCN([CH2])C(=O)CF + hydrogen atom, [H]", "bond_dissociation_enthalpy_kj_per_mol": 395.0}
{"bond": "C-H", "radicals_formed": "C#CCN(C)C(=O)[CH]F + hydrogen atom, [H]", "bond_dissociation_enthalpy_kj_per_mol": 397.3}
{"bond": "C-F", "radicals_formed": "C#CCN(C)C([CH2])=O + fluorine atom, [F]", "bond_dissociation_enthalpy_kj_per_mol": 442.3}
{"bond": "C-C", "radicals_formed": "[C]#C + [CH2]N(C)C(=O)CF", "bond_dissociation_enthalpy_kj_per_mol": 484.0}
{"bond": "C-H", "radicals_formed": "[C]#CCN(C)C(=O)CF + hydrogen atom, [H]", "bond_dissociation_enthalpy_kj_per_mol": 557.0}